## Geometry (computed, gas phase, Å, at the energy minimum)

### CS[C@H](CCCc1ccccc1)CC(C)=O, C14H20OS

Rotational constants (GHz): 0.783, 0.273, 0.251

36
CS[C@H](CCCc1ccccc1)CC(C)=O
C 2.6671 0.6238 -2.0139
H -3.1596 -1.4513 3.6105
H 0.0892 -0.1594 2.7186
H -0.7104 0.0803 0.3183
H -3.6144 0.2301 3.9911
H -2.9978 0.0341 -0.5343
C 0.5112 1.6061 -1.6508
H 0.8607 -1.5150 -0.7040
C 0.3147 1.6903 -3.0267
H 1.1457 1.2984 -4.9677
C -0.5335 -0.8905 0.7773
H 1.0480 1.4223 0.8734
C 1.6847 1.0678 -1.1260
C -0.7286 -0.7408 2.2785
O -2.3708 0.9407 1.9053
S -1.8484 -1.9748 0.1198
C -2.6207 -0.8436 -1.0541
H -0.6041 2.1094 -3.4131
H 3.2492 0.3581 -4.0595
H 0.9792 -2.4162 0.7911
H 2.7845 1.4735 0.6614
H 2.9282 -0.9463 0.4272
C 1.2959 1.2365 -3.8994
C 1.8819 0.9367 0.3621
C 2.0041 -0.5208 0.8240
H 3.5892 0.2095 -1.6253
H 2.1067 -0.5372 1.9114
C 0.8435 -1.4118 0.3823
C 2.4770 0.7063 -3.3877
H -0.7280 -1.7158 2.7693
C -2.7859 -0.4436 3.7972
H -3.4480 -1.3801 -1.5128
H -1.9128 -0.5513 -1.8268
H -2.1296 -0.4988 4.6664
C -2.0112 0.0090 2.5931
H -0.2570 1.9644 -0.9761

### CC(=O)N[C@H]1SC[C@]1(C)NS(=O)(=O)C1CCCCC1, C12H22N2O3S2

Rotational constants (GHz): 0.404, 0.275, 0.195

41
CC(=O)N[C@H]1SC[C@]1(C)NS(=O)(=O)C1CCCCC1
H -0.3879 2.4560 3.5281
C -3.4560 -0.7119 -0.6209
H -3.5030 -2.8699 -0.7815
H 3.6818 -0.1848 -1.2108
C -3.0036 -2.0233 -1.2536
H 1.3306 1.4366 -0.4410
H -3.2445 -0.7391 0.4526
C 2.4542 -0.8228 1.9241
H -3.2920 -2.0327 -2.3089
H -1.1703 -3.1205 -1.6344
C -2.7281 0.4731 -1.2450
H 1.5099 -2.2058 0.1263
H -1.2062 -2.2598 -0.0940
C -0.7835 -1.0033 -1.7776
H -0.9885 -0.9806 -2.8537
O 1.2762 -2.4977 -2.2916
C 2.2903 -0.3117 0.5009
H 0.2887 4.0120 3.0339
S 0.9848 -1.2021 -1.7579
S 3.6263 1.6990 0.3302
O 1.5732 -0.0264 -2.3227
H -3.0106 0.5555 -2.2986
N 1.1141 1.6711 1.5748
H 1.5165 1.5651 2.4904
C -1.4903 -2.1998 -1.1488
H -0.9248 0.3024 -0.0875
N 1.3734 -1.2449 -0.1550
C -1.2145 0.3110 -1.1416
H -4.5348 -0.5944 -0.7295
H -1.3658 3.5988 2.5764
H -3.0199 1.4062 -0.7631
C -0.3700 3.1980 2.7318
H 3.1370 -0.1785 2.4766
H 4.4950 -0.6266 0.3259
H 2.8849 -1.8244 1.9044
O -0.2989 2.9645 0.3495
H 1.4932 -0.8646 2.4343
H -0.7069 1.1514 -1.6100
C 3.6809 -0.0699 -0.1327
C 0.1304 2.6203 1.4315
C 1.8591 1.1745 0.4686

### CC(C)c1nc(C=O)co1, C7H9NO2

Rotational constants (GHz): 4.005, 0.682, 0.666

19
CC(C)c1nc(C=O)co1
H -1.3870 2.1411 -0.8225
H 1.3612 1.4629 1.6801
C 1.2409 -1.2029 -1.2855
O 0.5271 -3.8871 -2.3768
N -0.7546 -1.2413 -0.2763
H -1.5661 0.7136 1.2061
H -0.0029 2.0016 2.6618
C 0.3635 1.1962 2.0271
C -0.1342 -0.1435 -0.0025
H -1.1949 -3.6489 -1.3449
H -1.0533 3.0928 0.6280
C -0.2110 -3.2602 -1.6497
C -0.5796 0.9983 0.8415
H 2.1529 -1.3497 -1.8315
H 0.2779 2.5526 -0.3969
H 0.4383 0.2913 2.6278
C -0.6946 2.2732 0.0072
O 1.0976 -0.0493 -0.5865
C 0.1190 -1.9406 -1.1064